Enthalpies of homolysis of COCCOP(C)(=O)OC (computed, gas phase, 298.15 K, ±2 kJ/mol):

bond: radicals formed; enthalpy of homolysis (kJ/mol)
- C-O: [CH3] + COP(C)(=O)OCC[O]; 357.6
- C-C: [CH2]OC + [CH2]OP(C)(=O)OC; 366.8
- C-O: C[O] + [CH2]COP(C)(=O)OC; 367.6
- C-O: COCCOP(C)([O])=O + [CH3]; 385.5
- C-O: [CH2]COC + COP(C)([O])=O; 393.1
- C-P: COCCO[P](=O)OC + [CH3]; 399.6
- C-H: CO[CH]COP(C)(=O)OC + [H]; 401.2
- C-H: [CH2]OCCOP(C)(=O)OC + [H]; 408.7
- C-H: [CH2]OP(C)(=O)OCCOC + [H]; 416.2
- C-H: COC[CH]OP(C)(=O)OC + [H]; 416.8
- C-H: [CH2]P(=O)(OC)OCCOC + [H]; 433.2
- O-P: COCCO[P](C)=O + C[O]; 464.5
- O-P: COCC[O] + CO[P](C)=O; 468.8